## Deprotonation enthalpies of COP(=O)(CC=O)OC (calculated, isolated molecules, 298.15 K, machine-learned potential, ±2 kJ/mol)

ion formed	atom	deprotonation enthalpy (kJ/mol)
COP(=O)([CH-]C=O)OC	C	1424